Relaxed molecules, computed positions (Å). Atoms in no particular order

16
C5H6F2N2Si
H 1.496 -1.943 -2.910
H -1.506 -0.276 2.330
H -2.207 -1.994 0.622
C 0.478 1.591 1.919
H -0.129 -0.403 -3.790
F 0.936 1.014 3.059
C 0.119 -0.467 -1.061
N -0.853 -1.351 -0.792
C -1.044 -0.335 1.356
C -0.028 0.531 0.979
N 0.558 0.481 -0.214
Si 0.913 -0.598 -2.769
H 1.275 2.180 1.470
H 1.956 0.432 -2.891
C -1.425 -1.276 0.413
F -0.540 2.414 2.278

SMILES: FC(F)c1ccnc([SiH3])n1


22
C7H13NO
C -0.611 -1.251 -2.598
C 0.581 0.999 1.077
C -0.605 -0.921 -0.099
H 0.260 -1.583 -0.002
C 1.942 0.371 1.029
H 2.110 -0.128 0.073
H -0.594 2.747 1.175
H -0.614 -0.754 -3.567
C -0.611 0.080 1.057
O -1.646 -0.785 2.872
H -1.460 0.421 -1.537
H -1.540 0.652 1.059
H 2.716 1.124 1.159
H 0.264 -1.899 -2.555
C -0.594 -0.241 -1.460
H -1.497 -1.884 -2.544
N -0.579 -0.739 2.309
H -1.494 -1.549 -0.007
H 2.046 -0.382 1.810
C 0.398 2.320 1.139
H 1.238 3.001 1.153
H 0.287 0.399 -1.542

SMILES: C=C(C)[C@@H](CCC)N=O